Calculated acidities (gas phase, 298.15 K, ±0.4 kcal/mol)

O=C(NO)NO:

| ion formed | atom | deprotonation enthalpy (kcal/mol) |
| --- | --- | --- |
| O=C([N-]O)NO | N | 339.1 |
| O=C(N[O-])NO | O | 343.6 |

CNc1ccc[nH]1:

| ion formed | atom | deprotonation enthalpy (kcal/mol) |
| --- | --- | --- |
| CNc1ccc[n-]1 | N | 357.2 |
| C[N-]c1ccc[nH]1 | N | 367.6 |